Isomers of C8H10O2, calculated (gas phase, 298.15 K, ±0.2 kcal/mol):

| isomer | enthalpy above the lowest of these (kcal/mol) |
| --- | --- |
| C#C/C=C\OCC(=C)CO | 0.0 |
| C#C/C=C/OCC(=C)CO | 0.2 |